Conformers (computed, gas phase, atoms numbered as in the SMILES, hydrogens last, from a machine-learned potential, ±0.004 eV)

FCc1cc(C(F)(F)F)n[nH]1:

conformer	shape	ΔE (eV)
1	F1-C2-C3-C4 180°; C4-C5-C6-F7 -1°	0.000
2	F1-C2-C3-C4 -1°; C4-C5-C6-F7 120°	0.090

FCc1cc(C2CCC2)[nH]n1:

conformer	shape	ΔE (eV)
1	F1-C2-C3-C4 -62°; C4-C5-C6-C7 -27°	0.000
2	F1-C2-C3-C4 0°; C4-C5-C6-C7 -52°	0.033
3	F1-C2-C3-C4 1°; C4-C5-C6-C7 127°	0.041
4	F1-C2-C3-C4 -2°; C4-C5-C6-C7 -9°	0.071
5	F1-C2-C3-C4 -5°; C4-C5-C6-C7 97°	0.100

FCc1cc(CF)[nH]n1:

conformer	shape	ΔE (eV)
1	F1-C2-C3-C4 -63°; C4-C5-C6-F7 170°	0.000
2	F1-C2-C3-C4 1°; C4-C5-C6-F7 0°	0.122

FCc1cc(Cc2ccccc2)[nH]n1:

conformer	shape	ΔE (eV)
1	F1-C2-C3-C4 64°; C4-C5-C6-C7 152°; C5-C6-C7-C8 -80°	0.000
2	F1-C2-C3-C4 -67°; C4-C5-C6-C7 149°; C5-C6-C7-C8 -69°	0.001
3	F1-C2-C3-C4 -64°; C4-C5-C6-C7 153°; C5-C6-C7-C8 96°	0.001
4	F1-C2-C3-C4 -63°; C4-C5-C6-C7 5°; C5-C6-C7-C8 -96°	0.038
5	F1-C2-C3-C4 7°; C4-C5-C6-C7 123°; C5-C6-C7-C8 -43°	0.048